Isomers (calculated, gas phase, 298.15 K, ±0.03 eV)

C10H11ClO

isomer	relative enthalpy (eV)
CC(=O)C[C@@H](Cl)c1ccccc1	0.000
CCc1cccc(C(=O)CCl)c1	0.094
ClC[C@@H](c1ccccc1)[C@H]1CO1	1.278

C17H23FN4O

isomer	relative enthalpy (eV)
O=C(Nc1ncccn1)[C@@H]1CC[C@H]1N[C@@]12CCC[C@@H]1CC[C@@H]2F	0.000
C=Cc1ccc([C@@](CF)(OCc2nnc[nH]2)[C@H](CC)CN)cc1	1.401